# Binding of pairs of molecules, computed (isolated molecules, best geometry found, against the relaxed molecules far apart, machine-learned potential, ±0.004 eV)

pair: energy gained on contact (eV), closest contact
N (ammonia) with S=C=S (carbon disulfide): 0.083, N···S 3.29 Å
C (methane) with CP (methylphosphine): 0.043, H···H 2.54 Å
FC[C@@H]1CO1 with O=c1cc[nH]c(=O)[nH]1 (uracil): 0.484, O···H 1.84 Å
CC#CC1=CC1 with c1ccccc1 (benzene): 0.147, H···C 2.97 Å
CCC (propane) with CN(C)C (trimethylamine): 0.109, H···H 2.56 Å
c1cc[nH]c1 (pyrrole) with ClCl (chlorine): 0.172, C···Cl 3.02 Å